## Enthalpies of isomers, calculated (gas phase, 298.15 K)

### C10H14O3 (±2 kJ/mol)

isomer: relative enthalpy (kJ/mol)
CC(=O)C[C@H](CO)Cc1ccco1: 0.0
C=C(C)CC(=O)C(=O)CCC(C)=O: 1.9
C=C/C=C(/C(=O)OC)C(=O)C(C)C: 18.2
OOC[C@H](O)CCc1ccccc1: 197.3

### C12H14 (±2 kJ/mol)

C=Cc1cccc(CC(=C)C)c1: 0.0
CC#CCc1cccc(CC)c1: 52.1
C#CCc1cccc(C(C)C)c1: 66.5

### C11H19NS2 (±1 kJ/mol)

C1CC[C@H]2N[C@H]3SCC[C@H]3SC[C@@H]2C1: 0.0
C1CC[C@H]2N[C@H]3SCC[C@H]3SC[C@H]2C1: 2.4
C1CC[C@H]2N[C@H]3SCC[C@@H]3SC[C@H]2C1: 7.4
C1CC[C@H]2N[C@H]3SCC[C@@H]3SC[C@@H]2C1: 7.6

### C14H22N4OS2 (±4 kJ/mol)

NC(=O)[C@]1(N)CCC[C@H]2CCSC[C@@]21CCc1csnn1: 0.0
C[C@H](CN1CSCC[C@@H]2SCC[C@H]2C1)Oc1cncnn1: 184.9

### C6H10O3S (±0.8 kJ/mol)

CC(=O)O[C@H](CS)[C@@H]1CO1: 0.0
CC(=O)O[C@H](CS)[C@H]1CO1: 3.8

### C8H7NO2 (±0.9 kJ/mol)

N#C/C=C/[C@H](O)c1ccco1: 0.0
N#C/C=C\[C@H](O)c1ccco1: 5.3

### C11H10FNO2 (±3 kJ/mol)

CC(=O)OC[C@H](F)c1ccc(C#N)cc1: 0.0
CC(=O)[C@](O)(C#N)Cc1ccc(F)cc1: 50.6
C#CC[C@H](Nc1ccc(F)cc1)C(=O)O: 144.1
C=C(/C=C/c1ccc([N+](=O)[O-])cc1)CF: 359.2

### C5H6ClF2NO (±0.8 kJ/mol)

O=C1N[C@H](CCl)[C@H]1C(F)F: 0.0
O=C1N[C@H](CCl)[C@@H]1C(F)F: 5.7